Isomers of C7H10O4 (calculated, isolated molecules, 298.15 K, ±0.9 kJ/mol)

isomer: ΔH relative to the lowest isomer listed (kJ/mol)
CCOC(=O)/C=C\CC(=O)O: 0.0
CCOC(=O)/C=C/CC(=O)O: 0.6